## Isomers of C12H12N2O4, computed (isolated molecules, 298.15 K, ±1.2 kJ/mol)

isomer: relative enthalpy (kJ/mol)
CC(=O)CCC(=O)/N=C\c1ccc([N+](=O)[O-])cc1: 11.5
CC(=O)CCC(=O)/N=C/c1ccc([N+](=O)[O-])cc1: 0.0